## Reaction enthalpies from bond strengths, calculated (gas phase, 298.15 K, bond dissociation enthalpies in kJ/mol, ±2 kJ/mol)

COC(=O)c1cncc(C(F)(F)F)c1 + [H][H] (hydrogen) → O=Cc1cncc(C(F)(F)F)c1 + CO (methanol); broken C-O in COC(=O)c1cncc(C(F)(F)F)c1 426.1, H-H in [H][H] (hydrogen) 435.4; formed C-H in O=Cc1cncc(C(F)(F)F)c1 382.9, O-H in CO (methanol) 438.1; ΔH 861.5 - 821.0 = 40.5 kJ/mol